## Conformers, calculated (gas phase, atoms numbered as in the SMILES, hydrogens last, ±0.004 eV)

### CP(C)[C@@H]1CCCc2c(C(=O)Oc3cncs3)cccc21

conformer: shape, energy above the lowest (eV)
1: C1-P2-C4-C5 -68°; C8-C9-C10-O11 25°; C9-C10-O12-C13 -178°; C10-O12-C13-C14 -180°, 0.000
2: C1-P2-C4-C5 -69°; C8-C9-C10-O11 26°; C9-C10-O12-C13 -178°; C10-O12-C13-C14 17°, 0.076
3: C1-P2-C4-C5 -158°; C8-C9-C10-O11 27°; C9-C10-O12-C13 180°; C10-O12-C13-C14 20°, 0.079
4: C1-P2-C4-C5 -69°; C8-C9-C10-O11 20°; C9-C10-O12-C13 -175°; C10-O12-C13-C14 -49°, 0.087
5: C1-P2-C4-C5 63°; C8-C9-C10-O11 -23°; C9-C10-O12-C13 175°; C10-O12-C13-C14 55°, 0.101

### CP(C)[C@@H]1CCN[C@@H](NN)[C@H]1S(=O)(=O)NC(N)=O

1: C1-P2-C4-C5 -49°; N7-C8-N9-N10 -72°; C8-N9-N10-H33 -35°; C8-C11-S12-O13 87°; C11-S12-N15-C16 -113°; P2 on C4 equatorial; N9 on C8 axial; S12 on C11 equatorial; hydrogen bond N17-H···O13 1.97 Å, 0.000
2: C1-P2-C4-C5 -160°; N7-C8-N9-N10 39°; C8-N9-N10-H33 84°; C8-C11-S12-O13 61°; C11-S12-N15-C16 65°; P2 on C4 axial; N9 on C8 equatorial; S12 on C11 axial; hydrogen bond N10-H···O14 2.18 Å; hydrogen bond N17-H···O14 2.05 Å, 0.063
3: C1-P2-C4-C5 -179°; N7-C8-N9-N10 -65°; C8-N9-N10-H33 43°; C8-C11-S12-O13 -45°; C11-S12-N15-C16 92°; hydrogen bond N9-H···O13 2.10 Å; hydrogen bond N15-H···N7 2.27 Å; hydrogen bond N17-H···O14 1.97 Å, 0.069
4: C1-P2-C4-C5 46°; N7-C8-N9-N10 -154°; C8-N9-N10-H33 -167°; C8-C11-S12-O13 -166°; C11-S12-N15-C16 82°; hydrogen bond N17-H···O13 2.00 Å, 0.086
5: C1-P2-C4-C5 -136°; N7-C8-N9-N10 79°; C8-N9-N10-H33 94°; C8-C11-S12-O13 92°; C11-S12-N15-C16 56°; P2 on C4 equatorial; N9 on C8 axial; S12 on C11 equatorial; hydrogen bond N10-H···O13 2.27 Å, 0.149